A distorted molecule: computed positions (Å) and forces (eV/Å, ±0.009); atoms in the order of the SMILES, hydrogens last

## CC(=O)CNC(=O)Nc1ccco1

Energy above the relaxed shape: 0.397 eV

C1: at (3.645, -0.696, 1.738); force (-1.517, -3.196, 0.673)
C2: at (2.250, -0.296, 1.272); force (2.709, -0.634, -0.626)
O3: at (1.915, 0.839, 1.383); force (-1.343, 1.696, 0.288)
C4: at (1.460, -1.323, 0.536); force (-1.185, -0.298, 0.672)
N5: at (0.230, -0.744, 0.083); force (-0.154, 0.978, -0.177)
C6: at (-0.789, -1.525, -0.314); force (-0.164, -2.140, 0.354)
O7: at (-0.718, -2.755, -0.349); force (0.323, 0.565, -0.134)
N8: at (-1.992, -0.938, -0.631); force (-0.044, 1.089, 0.085)
C9: at (-2.118, 0.421, -0.873); force (-0.627, 1.143, -2.421)
C10: at (-2.499, 1.139, -2.013); force (0.375, -0.647, 1.438)
C11: at (-2.467, 2.524, -1.651); force (0.313, -1.184, 1.766)
C12: at (-2.061, 2.550, -0.332); force (-0.044, 0.548, -0.996)
O13: at (-1.824, 1.287, 0.108); force (-0.039, -0.017, 1.031)
H14: at (4.236, -1.105, 0.923); force (0.035, 0.210, -0.192)
H15: at (4.155, 0.056, 2.270); force (0.373, 0.983, 0.414)
H16: at (3.491, -1.607, 2.430); force (0.388, 1.297, -0.801)
H17: at (1.243, -2.128, 1.228); force (-0.072, -0.337, 0.306)
H18: at (1.996, -1.808, -0.255); force (0.571, 0.059, -0.540)
H19: at (0.055, 0.220, 0.350); force (0.177, -0.225, -0.117)
H20: at (-2.664, -1.557, -1.055); force (0.190, 0.022, 0.111)
H21: at (-2.769, 0.714, -2.954); force (-0.066, -0.137, -0.270)
H22: at (-2.767, 3.350, -2.227); force (-0.142, 0.743, -0.549)
H23: at (-1.866, 3.360, 0.370); force (-0.056, -0.518, -0.316)

Bond to hydrogen, length, relaxed length, force on H away from its neighbour:
C1–H14 1.087 1.090 0.084
C1–H15 1.053 1.084 1.092
C1–H16 1.154 1.090 -1.556
C4–H17 1.084 1.095 0.460
C4–H18 1.072 1.093 0.658
N5–H19 1.015 1.008 -0.275
N8–H20 1.007 1.005 -0.187
C10–H21 1.067 1.075 0.309
C11–H22 1.051 1.075 0.926
C12–H23 1.089 1.073 -0.599